## Effects of one substituent (calculated, gas phase)

### Length of the B-C bond

| substituent | molecule | length of the B-C bond (Å) |
| --- | --- | --- |
| H | BC[N+](=O)[O-] | 1.562 |
| methoxymethyl | COCBC[N+](=O)[O-] | 1.564 |
| 4-pyridyl | O=[N+]([O-])CBc1ccncc1 | 1.572 |
| 4-nitrophenyl | O=[N+]([O-])CBc1ccc([N+](=O)[O-])cc1 | 1.572 |
| propynyl | CC#CBC[N+](=O)[O-] | 1.576 |
| dimethylamino | CN(C)BC[N+](=O)[O-] | 1.594 |

### Length of the C-C bond

| substituent | molecule | length of the C-C bond (Å) |
| --- | --- | --- |
| H | CC(=O)OCF | 1.495 |
| methylthio | CSCC(=O)OCF | 1.499 |
| tert-butyl | CC(C)(C)CC(=O)OCF | 1.499 |
| hydroxymethyl | O=C(CCO)OCF | 1.500 |
| aminomethyl | NCCC(=O)OCF | 1.500 |
| acetyl | CC(=O)CC(=O)OCF | 1.500 |
| methyl | CCC(=O)OCF | 1.500 |
| acetamido | CC(=O)NCC(=O)OCF | 1.501 |
| isopropyl | CC(C)CC(=O)OCF | 1.501 |
| mercapto | O=C(CS)OCF | 1.501 |
| carbamoyl | NC(=O)CC(=O)OCF | 1.501 |
| bromo | O=C(CBr)OCF | 1.501 |
| ethyl | CCCC(=O)OCF | 1.502 |
| formyl | O=CCC(=O)OCF | 1.502 |
| methoxycarbonyl | COC(=O)CC(=O)OCF | 1.502 |
| benzyl | O=C(CCc1ccccc1)OCF | 1.503 |
| carboxy | O=C(O)CC(=O)OCF | 1.503 |
| cyclopropyl | O=C(CC1CC1)OCF | 1.503 |
| methylsulfonyl | CS(=O)(=O)CC(=O)OCF | 1.503 |
| hydroxy | O=C(CO)OCF | 1.504 |
| vinyl | C=CCC(=O)OCF | 1.504 |
| phenyl | O=C(Cc1ccccc1)OCF | 1.505 |
| fluoro | O=C(CF)OCF | 1.508 |
| chloro | O=C(CCl)OCF | 1.509 |
| trifluoromethyl | O=C(CC(F)(F)F)OCF | 1.509 |
| sulfooxy | O=C(COS(=O)(=O)O)OCF | 1.510 |
| nitro | O=C(C[N+](=O)[O-])OCF | 1.510 |
| acetoxy | CC(=O)OCC(=O)OCF | 1.510 |
| ethynyl | C#CCC(=O)OCF | 1.511 |
| azido | [N-]=[N+]=NCC(=O)OCF | 1.511 |
| amino | NCC(=O)OCF | 1.512 |
| nitroamino | O=C(CN[N+](=O)[O-])OCF | 1.513 |
| methoxy | COCC(=O)OCF | 1.514 |
| cyano | N#CCC(=O)OCF | 1.515 |
| dimethylamino | CN(C)CC(=O)OCF | 1.518 |

### Length of the N:N bond

| substituent | molecule | length of the N:N bond (Å) |
| --- | --- | --- |
| carboxy | O=C(O)c1cc(F)n[nH]1 | 1.338 |
| formyl | O=Cc1cc(F)n[nH]1 | 1.339 |
| acetyl | CC(=O)c1cc(F)n[nH]1 | 1.339 |
| methoxycarbonyl | COC(=O)c1cc(F)n[nH]1 | 1.339 |
| methylsulfonyl | CS(=O)(=O)c1cc(F)n[nH]1 | 1.339 |
| cyano | N#Cc1cc(F)n[nH]1 | 1.340 |
| carbamoyl | NC(=O)c1cc(F)n[nH]1 | 1.340 |
| nitro | O=[N+]([O-])c1cc(F)n[nH]1 | 1.341 |
| trifluoromethyl | Fc1cc(C(F)(F)F)[nH]n1 | 1.343 |
| ethynyl | C#Cc1cc(F)n[nH]1 | 1.344 |
| mercapto | Fc1cc(S)[nH]n1 | 1.345 |
| vinyl | C=Cc1cc(F)n[nH]1 | 1.347 |
| H | Fc1cc[nH]n1 | 1.349 |
| phenyl | Fc1cc(-c2ccccc2)[nH]n1 | 1.351 |
| hydroxymethyl | OCc1cc(F)n[nH]1 | 1.351 |
| aminomethyl | NCc1cc(F)n[nH]1 | 1.351 |
| bromo | Fc1cc(Br)[nH]n1 | 1.352 |
| benzyl | Fc1cc(Cc2ccccc2)[nH]n1 | 1.352 |
| chloro | Fc1cc(Cl)[nH]n1 | 1.352 |
| isopropyl | CC(C)c1cc(F)n[nH]1 | 1.352 |
| ethyl | CCc1cc(F)n[nH]1 | 1.353 |
| tert-butyl | CC(C)(C)c1cc(F)n[nH]1 | 1.354 |
| methyl | Cc1cc(F)n[nH]1 | 1.354 |
| cyclopropyl | Fc1cc(C2CC2)[nH]n1 | 1.354 |
| acetoxy | CC(=O)Oc1cc(F)n[nH]1 | 1.355 |
| acetamido | CC(=O)Nc1cc(F)n[nH]1 | 1.356 |
| methylthio | CSc1cc(F)n[nH]1 | 1.357 |
| fluoro | Fc1cc(F)[nH]n1 | 1.360 |
| amino | Nc1cc(F)n[nH]1 | 1.361 |
| methoxy | COc1cc(F)n[nH]1 | 1.363 |
| hydroxy | Oc1cc(F)n[nH]1 | 1.363 |
| dimethylamino | CN(C)c1cc(F)n[nH]1 | 1.365 |